Computed geometry and vibrations (gas phase, Å, at the energy minimum)

**NN[C@H]1CC[C@H]([N+](=O)[O-])C[C@H]1NO, C6H14N4O3**

27
C6H14N4O3
N 1.051 -0.172 -3.164
N 0.763 0.824 -2.181
C 0.786 0.234 -0.847
C 0.857 1.342 0.196
C 0.841 0.760 1.606
C -0.401 -0.097 1.788
N -0.408 -0.701 3.162
O 0.587 -1.320 3.512
O -1.414 -0.553 3.839
C -0.460 -1.223 0.766
C -0.445 -0.652 -0.645
N -1.637 0.162 -0.872
O -2.731 -0.749 -1.082
H 2.052 -0.288 -3.285
H 0.661 0.133 -4.043
H 1.444 1.575 -2.216
H 1.664 -0.417 -0.723
H 0.013 2.020 0.058
H 1.772 1.920 0.054
H 0.857 1.558 2.348
H 1.720 0.136 1.770
H -1.303 0.504 1.747
H 0.401 -1.878 0.909
H -1.363 -1.817 0.907
H -0.406 -1.472 -1.367
H -1.509 0.606 -1.776
H -3.393 -0.435 -0.462

Frequencies (harmonic, cm-1): 22, 61, 80, 114, 159, 166, 204, 229, 260, 278, 286, 304, 319, 363, 439, 477, 511, 534, 600, 634, 730, 770, 820, 827, 849, 918, 925, 945, 954, 985, 996, 1035, 1048, 1079, 1100, 1117, 1146, 1175, 1191, 1229, 1239, 1282, 1290, 1313, 1325, 1345, 1351, 1354, 1383, 1387, 1394, 1413, 1417, 1427, 1484, 1492, 1497, 1505, 1511, 1606, 1675, 2957, 3039, 3045, 3054, 3060, 3090, 3106, 3111, 3143, 3456, 3475, 3488, 3587, 3838
Zero-point energy: 604.2 kJ/mol
Entropy at 298.15 K (vibrations below 60 cm^-1 counted as 60): 472.3 J/(mol K)
Rotational constants (GHz): 1.338, 0.493, 0.411

**NN[C@H]1CC[C@@H]([N+](=O)[O-])C[C@H]1NO, C6H14N4O3**

27
C6H14N4O3
N 1.672 2.211 1.975
N 1.636 1.644 0.670
C 0.325 1.165 0.249
C 0.315 0.973 -1.263
C -1.021 0.413 -1.741
C -1.433 -0.845 -0.996
N -0.610 -2.046 -1.433
O -0.723 -3.064 -0.761
O 0.048 -1.959 -2.450
C -1.365 -0.671 0.514
C -0.012 -0.141 0.969
N 1.020 -1.112 0.633
O 0.912 -2.217 1.533
H 1.840 1.469 2.639
H 0.776 2.633 2.208
H 1.954 2.361 0.033
H -0.460 1.893 0.518
H 0.497 1.932 -1.751
H 1.122 0.299 -1.546
H -1.811 1.145 -1.555
H -0.996 0.225 -2.811
H -2.442 -1.143 -1.284
H -2.145 0.041 0.793
H -1.585 -1.612 1.013
H -0.051 0.031 2.051
H 1.922 -0.697 0.839
H 0.613 -2.927 0.954

Frequencies (harmonic, cm-1): 78, 96, 98, 132, 178, 182, 236, 254, 276, 333, 345, 373, 390, 430, 443, 472, 509, 549, 595, 622, 652, 774, 823, 838, 858, 884, 919, 923, 941, 950, 987, 1023, 1051, 1086, 1111, 1121, 1145, 1151, 1174, 1222, 1247, 1269, 1292, 1322, 1331, 1350, 1362, 1371, 1378, 1394, 1400, 1406, 1412, 1432, 1474, 1489, 1495, 1502, 1514, 1606, 1686, 2913, 2998, 3039, 3047, 3058, 3082, 3112, 3125, 3135, 3429, 3506, 3533, 3568, 3765
Zero-point energy: 605.7 kJ/mol
Entropy at 298.15 K (vibrations below 60 cm^-1 counted as 60): 452.1 J/(mol K)
Rotational constants (GHz): 1.273, 0.643, 0.522

**CN(C)[C@H](O)/C=C\c1ccc(N)cc1, C11H16N2O**

30
C11H16N2O
C -2.761 -1.343 -0.963
N -1.483 -1.759 -0.406
C -1.502 -3.168 -0.043
C -0.388 -1.393 -1.258
O -0.521 -2.071 -2.520
C 0.958 -1.708 -0.672
C 1.743 -0.859 0.008
C 1.436 0.511 0.429
C 2.478 1.438 0.546
C 2.244 2.749 0.926
C 0.948 3.176 1.226
N 0.697 4.508 1.555
C -0.095 2.252 1.142
C 0.144 0.942 0.753
H -3.028 -1.896 -1.870
H -2.721 -0.282 -1.206
H -3.539 -1.497 -0.216
H -0.566 -3.438 0.440
H -1.660 -3.823 -0.907
H -2.310 -3.331 0.668
H -0.469 -0.316 -1.430
H 0.203 -1.789 -3.083
H 1.338 -2.697 -0.899
H 2.735 -1.209 0.272
H 3.491 1.124 0.326
H 3.067 3.449 0.995
H -0.144 4.652 2.088
H 1.479 4.989 1.967
H -1.102 2.562 1.394
H -0.671 0.230 0.737

Frequencies (harmonic, cm-1): 40, 59, 72, 91, 146, 166, 225, 238, 239, 254, 266, 286, 311, 327, 392, 407, 423, 438, 496, 500, 562, 611, 621, 645, 691, 721, 754, 795, 834, 846, 865, 877, 961, 998, 1004, 1012, 1034, 1041, 1069, 1086, 1096, 1122, 1148, 1187, 1201, 1206, 1221, 1254, 1270, 1309, 1337, 1340, 1356, 1365, 1417, 1440, 1447, 1470, 1476, 1490, 1504, 1513, 1528, 1558, 1622, 1655, 1672, 1687, 2998, 3002, 3025, 3079, 3089, 3115, 3129, 3140, 3166, 3168, 3168, 3183, 3184, 3568, 3672, 3836
Zero-point energy: 674.8 kJ/mol
Entropy at 298.15 K (vibrations below 60 cm^-1 counted as 60): 495.4 J/(mol K)
Rotational constants (GHz): 1.394, 0.346, 0.305